**Enthalpies of isomers of C7H12O2S, computed (gas phase, 298.15 K, ±0.8 kJ/mol)**

isomer: enthalpy above the lowest of these (kJ/mol)
CS[C@@H]1CCC[C@H](C=O)O1: 4.4
CS[C@@H]1CCC[C@@H](C=O)O1: 0.0